## Calculated vibrations (isolated molecules, harmonic)

### C[C@@H]1N[C@@H]1C(C)(C)C, C7H15N

Harmonic vibrations (cm^-1): 57, 140, 209, 224, 251, 268, 279, 332, 336, 370, 398, 408, 522, 575, 721, 791, 842, 910, 949, 955, 964, 981, 1016, 1025, 1049, 1061, 1092, 1157, 1189, 1245, 1257, 1263, 1285, 1339, 1396, 1398, 1403, 1421, 1442, 1478, 1486, 1492, 1496, 1503, 1508, 1513, 1520, 1537, 3022, 3024, 3038, 3043, 3086, 3096, 3101, 3103, 3104, 3107, 3111, 3115, 3133, 3172, 3524
Zero-point energy: 555.3 kJ/mol
Entropy at 298.15 K (vibrations below 60 cm^-1 counted as 60): 389.8 J/(mol K)
Rotational constants (GHz): 2.996, 1.530, 1.376

### C[C@@H]1N[C@@H]1C(F)(F)F, C4H6F3N

Harmonic vibrations (cm^-1): 45, 144, 209, 224, 294, 389, 415, 481, 533, 609, 684, 800, 813, 894, 953, 1012, 1048, 1084, 1143, 1174, 1191, 1213, 1253, 1276, 1334, 1416, 1455, 1493, 1508, 1526, 3052, 3119, 3136, 3167, 3173, 3538
Zero-point energy: 273.9 kJ/mol
Entropy at 298.15 K (vibrations below 60 cm^-1 counted as 60): 361.2 J/(mol K)
Rotational constants (GHz): 3.377, 1.639, 1.452

### C[C@@H]1N[C@@H]1[C@@H]1CO1, C5H9NO

Harmonic vibrations (cm^-1): 101, 168, 201, 232, 328, 389, 528, 626, 753, 791, 850, 894, 930, 980, 1010, 1020, 1101, 1116, 1149, 1155, 1171, 1181, 1213, 1259, 1283, 1307, 1392, 1418, 1444, 1472, 1506, 1515, 1531, 3042, 3107, 3117, 3131, 3134, 3141, 3153, 3215, 3463
Zero-point energy: 362.0 kJ/mol
Entropy at 298.15 K (vibrations below 60 cm^-1 counted as 60): 342.0 J/(mol K)
Rotational constants (GHz): 5.175, 2.135, 1.846

### C[C@@H]1N[C@@H]1[C@H]1CO1, C5H9NO

Harmonic vibrations (cm^-1): 88, 155, 187, 241, 331, 396, 523, 585, 791, 804, 854, 886, 922, 977, 990, 1022, 1071, 1092, 1123, 1159, 1162, 1181, 1201, 1253, 1273, 1295, 1397, 1426, 1454, 1483, 1500, 1511, 1527, 3046, 3115, 3116, 3126, 3131, 3143, 3150, 3223, 3532
Zero-point energy: 361.5 kJ/mol
Entropy at 298.15 K (vibrations below 60 cm^-1 counted as 60): 344.6 J/(mol K)
Rotational constants (GHz): 5.308, 1.966, 1.738